**Interaction energies, calculated (gas phase, molecules kept rigid in the shapes that they have in contact, zero with the same shapes far apart, from a machine-learned potential, ±0.1 kcal/mol)**

C/N=C/C(C)=O and Fc1ccccc1 (fluorobenzene), C···C:

distance (Å)	interaction energy (kcal/mol)
2.92	-2.3
3.12	-4.5
3.32	-4.9
3.52	-4.7
3.72	-4.1
4.02	-3.1
4.32	-2.3
4.82	-1.4
5.32	-0.9
6.32	-0.4
7.32	-0.2
9.32	-0.1

C/[N+]([O-])=C/CO and N (ammonia), H···N:

distance (Å)	interaction energy (kcal/mol)
1.47	-5.5
1.67	-10.9
1.87	-12.1
2.07	-11.4
2.27	-10.0
2.57	-7.7
2.87	-5.6
3.37	-3.2
3.87	-1.6
4.87	-0.3
5.87	0.1
7.87	0.1

[Br-] (bromide) and CS(C)(=O)=O (dimethyl sulfone), Br···H:

distance (Å)	interaction energy (kcal/mol)
2.27	-16.5
2.47	-18.8
2.67	-19.4
2.87	-19.0
3.07	-18.1
3.37	-16.4
3.67	-14.5
4.17	-11.8
4.67	-9.7
5.67	-6.8
6.67	-4.9
8.67	-2.9

O=CCC(=O)Cl and C#N (hydrogen cyanide), C···N:

distance (Å)	interaction energy (kcal/mol)
2.69	-2.9
2.89	-4.4
3.09	-4.8
3.29	-4.6
3.49	-4.1
3.79	-3.4
4.09	-2.7
4.59	-1.9
5.09	-1.3
6.09	-0.7
7.09	-0.4
9.09	-0.2